Tautomeric equilibria (computed, isolated molecules, 298.15 K, ±1.7 kJ/mol)

tautomer A: tautomer B | ΔH (A to B) (kJ/mol) | ΔG (A to B) (kJ/mol)
OC1=CC(Br)CCN1Br: O=C1CC(Br)CCN1Br | -74 | -74